Calculated positions (Å), relaxed molecules. Atoms in no particular order

atom x y z
H1 2.415 0.532 -1.291
H2 -2.055 -1.219 -2.305
C3 0.341 0.676 -0.627
H4 -2.264 -1.161 2.136
H5 0.410 -0.893 -2.142
C6 -0.991 0.657 -2.850
H7 1.053 -1.104 0.389
C8 -1.257 -1.346 1.796
C9 1.798 1.190 -0.677
H10 -1.138 1.718 -2.705
H11 2.862 0.415 1.174
H12 -0.334 1.497 -0.366
C13 -0.147 -1.267 2.810
C14 -0.292 -0.195 1.766
C15 0.711 -0.100 0.662
H16 1.667 1.696 1.450
C17 -1.697 -0.281 -1.908
C18 1.926 0.843 0.823
H19 -2.313 0.151 -1.133
H20 -0.675 0.758 2.112
H21 -1.170 -2.082 1.010
H22 1.967 2.220 -0.983
H23 -0.410 -1.030 3.830
H24 -0.877 0.350 -3.878
C25 -0.212 -0.076 -1.794
H26 0.681 -1.951 2.701

Bonds of each atom but hydrogen, with their lengths:
C3: C9 1.546, H12 1.094, C15 1.549, C25 1.494
C6: H10 1.081, C17 1.505, H24 1.079, C25 1.503
C8: H4 1.079, C13 1.506, C14 1.502, H21 1.080
C9: H1 1.091, C3 1.546, C18 1.545, H22 1.088
C13: C8 1.506, C14 1.503, H23 1.080, H26 1.080
C14: C8 1.502, C13 1.503, C15 1.495, H20 1.084
C15: C3 1.549, H7 1.095, C14 1.495, C18 1.546
C17: H2 1.080, C6 1.505, H19 1.080, C25 1.503
C18: C9 1.545, H11 1.087, C15 1.546, H16 1.090
C25: C3 1.494, H5 1.084, C6 1.503, C17 1.503

SMILES: C1CC1[C@@H]1CC[C@H]1C1CC1

Atoms in the order of the SMILES: C6, C17, C25, C3, C9, C18, C15, C14, C13, C8

atom x y z
H1 1.321 0.516 -1.078
H2 1.666 -1.188 4.402
H3 -0.974 -2.460 -0.437
O4 -0.055 -1.368 3.260
C5 -0.867 2.419 -3.744
C6 -0.264 -1.638 -0.370
H7 -0.629 2.522 -4.793
C8 -0.516 -0.541 -1.409
C9 -0.177 2.033 -1.369
H10 -1.581 -0.297 -1.454
H11 -1.906 2.513 -3.458
H12 1.042 -2.838 4.237
C13 -0.340 -0.910 0.969
C14 0.521 -1.487 2.059
C15 0.767 -1.794 4.355
H16 0.367 2.790 -0.800
C17 0.078 2.195 -2.834
H18 -0.202 -0.828 -2.409
C19 0.253 0.661 -0.868
H20 -1.366 -0.822 1.331
O21 1.612 -1.967 1.877
H22 1.112 2.104 -3.154
H23 -1.241 2.177 -1.162
H24 0.741 -2.045 -0.486
C25 0.129 0.522 0.642
O26 0.349 1.382 1.454
H27 0.161 -1.653 5.242

Bonds of each atom but hydrogen, with their lengths:
O4: C14 1.337, C15 1.434
C5: H7 1.081, H11 1.082, C17 1.331
C6: H3 1.088, C8 1.532, C13 1.526, H24 1.090
C8: C6 1.532, H10 1.094, H18 1.087, C19 1.526
C9: H16 1.092, C17 1.496, C19 1.523, H23 1.093
C13: C6 1.526, C14 1.504, H20 1.092, C25 1.542
C14: O4 1.337, C13 1.504, O21 1.206
C15: H2 1.085, O4 1.434, H12 1.086, H27 1.083
C17: C5 1.331, C9 1.496, H22 1.086
C19: H1 1.098, C8 1.526, C9 1.523, C25 1.521
O21: C14 1.206
C25: C13 1.542, C19 1.521, O26 1.203
O26: C25 1.203

Double bonds: C5=C17, C14=O21, C25=O26

SMILES: C=CC[C@@H]1CC[C@@H](C(=O)OC)C1=O

Atoms in the order of the SMILES: C5, C17, C9, C19, C8, C6, C13, C14, O21, O4, C15, C25, O26

atom x y z
C1 -0.802 -0.140 -1.222
C2 -0.302 0.127 0.182
H3 -1.001 0.817 0.661
C4 -1.638 -1.282 -1.572
O5 -0.235 -1.287 -1.866
H6 -0.854 0.733 -1.865
N7 -0.192 -1.058 1.019
H8 1.027 1.638 -0.605
F9 0.669 2.333 1.866
H10 1.794 0.088 -0.275
H11 1.508 0.535 2.190
C12 1.530 1.321 1.439
C13 1.063 0.808 0.102
H14 2.528 1.754 1.375
H15 -1.100 -1.376 1.326
H16 -1.939 -1.980 -0.802
H17 -2.283 -1.223 -2.439
H18 0.229 -1.809 0.483

Bonds of each atom but hydrogen, with their lengths:
C1: C2 1.514, C4 1.458, O5 1.432, H6 1.085
C2: C1 1.514, H3 1.093, N7 1.455, C13 1.528
C4: C1 1.458, O5 1.433, H16 1.082, H17 1.082
O5: C1 1.432, C4 1.433
N7: C2 1.455, H15 1.010, H18 1.014
F9: C12 1.396
C12: F9 1.396, H11 1.087, C13 1.506, H14 1.090
C13: C2 1.528, H8 1.091, H10 1.093, C12 1.506

SMILES: N[C@@H](CCF)[C@@H]1CO1

Atoms in the order of the SMILES: N7, C2, C13, C12, F9, C1, C4, O5

atom x y z
H1 -2.176 0.084 -2.791
H2 -1.366 0.032 2.078
C3 3.087 0.079 0.755
H4 -3.686 -0.063 1.210
C5 -3.089 0.003 -0.853
H6 2.250 -1.134 1.990
H7 3.991 0.063 0.149
H8 1.904 1.038 -0.767
H9 3.111 0.973 1.385
C10 -2.856 -0.011 0.520
H11 -4.098 -0.038 -1.237
C12 -1.564 0.042 1.016
C13 -0.484 0.106 0.133
H14 0.119 0.179 -1.936
C15 1.880 0.137 -0.147
H16 1.847 -0.746 -0.789
C17 -2.010 0.071 -1.723
O18 3.096 -1.095 1.537
O19 0.750 0.154 0.711
C20 -0.703 0.125 -1.240

Bonds of each atom but hydrogen, with their lengths:
C3: H7 1.088, H9 1.094, C15 1.508, O18 1.411
C5: C10 1.393, H11 1.080, C17 1.388
C10: H4 1.081, C5 1.393, C12 1.385
C12: H2 1.080, C10 1.385, C13 1.396
C13: C12 1.396, O19 1.364, C20 1.390
C15: C3 1.508, H8 1.094, H16 1.092, O19 1.419
C17: H1 1.081, C5 1.388, C20 1.394
O18: C3 1.411, H6 0.960
O19: C13 1.364, C15 1.419
C20: C13 1.390, H14 1.078, C17 1.394

Aromatic bonds: C5:C10, C5:C17, C10:C12, C12:C13, C13:C20, C17:C20

SMILES: OCCOc1ccccc1

Atoms in the order of the SMILES: O18, C3, C15, O19, C13, C20, C17, C5, C10, C12

atom x y z
O1 1.425 -0.439 -0.329
H2 1.139 -1.346 1.510
H3 1.103 3.864 -1.476
F4 -1.182 -1.711 2.461
C5 0.982 -1.529 0.445
C6 -1.138 -2.571 1.404
C7 0.888 0.792 -0.075
N8 -1.178 -1.867 -0.829
C9 -0.467 -1.928 0.218
H10 1.621 -2.365 0.159
C11 1.280 1.801 -0.956
C12 -0.469 2.373 1.119
C13 0.011 1.071 0.967
H14 -1.152 2.585 1.930
C15 -0.086 3.381 0.249
H16 -0.769 -0.254 -2.084
C17 -0.642 -1.337 -2.074
F18 -0.396 -3.637 1.815
H19 -1.225 -1.754 -2.890
H20 -0.303 0.307 1.661
H21 1.965 1.554 -1.754
H22 -2.147 -2.898 1.170
H23 0.413 -1.558 -2.221
C24 0.795 3.087 -0.791
H25 -0.467 4.384 0.375

Bonds of each atom but hydrogen, with their lengths:
O1: C5 1.408, C7 1.367
F4: C6 1.363
C5: O1 1.408, H2 1.092, C9 1.520, H10 1.090
C6: F4 1.363, C9 1.507, F18 1.362, H22 1.086
C7: O1 1.367, C11 1.396, C13 1.390
N8: C9 1.267, C17 1.455
C9: C5 1.520, C6 1.507, N8 1.267
C11: C7 1.396, H21 1.080, C24 1.384
C12: C13 1.396, H14 1.081, C15 1.386
C13: C7 1.390, C12 1.396, H20 1.079
C15: C12 1.386, C24 1.394, H25 1.080
C17: N8 1.455, H16 1.090, H19 1.086, H23 1.088
F18: C6 1.362
C24: H3 1.081, C11 1.384, C15 1.394

Double bond: N8=C9
Aromatic bonds: C7:C11, C7:C13, C11:C24, C12:C13, C12:C15, C15:C24

SMILES: C/N=C(\COc1ccccc1)C(F)F

Atoms in the order of the SMILES: C17, N8, C9, C5, O1, C7, C11, C24, C15, C12, C13, C6, F18, F4

atom x y z
H1 1.200 1.772 0.785
O2 -0.952 1.192 -4.396
C3 0.946 -0.869 1.348
H4 1.171 -1.918 1.163
O5 -1.253 -2.613 1.425
C6 0.585 -0.160 0.070
O7 -2.461 -0.891 1.982
N8 -0.487 1.860 -3.486
N9 0.219 -1.527 3.626
C10 0.040 -0.866 -1.000
C11 0.769 1.219 -0.040
H12 0.559 2.954 -1.309
H13 -0.738 -0.738 -3.013
H14 -0.109 -1.934 -0.917
O15 -0.304 3.067 -3.525
H16 -0.470 0.221 2.627
O17 1.072 -0.925 4.218
H18 1.812 -0.403 1.817
C19 -0.178 -0.794 2.368
C20 -0.317 -0.210 -2.171
N21 -1.404 -1.490 1.876
C22 -0.119 1.158 -2.248
C23 0.420 1.891 -1.201

Bonds of each atom but hydrogen, with their lengths:
O2: N8 1.221
C3: H4 1.089, C6 1.505, H18 1.090, C19 1.520
O5: N21 1.220
C6: C3 1.505, C10 1.393, C11 1.396
O7: N21 1.220
N8: O2 1.221, O15 1.221, C22 1.470
N9: O17 1.200, C19 1.509
C10: C6 1.393, H14 1.082, C20 1.389
C11: H1 1.083, C6 1.396, C23 1.386
O15: N8 1.221
O17: N9 1.200
C19: C3 1.520, N9 1.509, H16 1.087, N21 1.493
C20: C10 1.389, H13 1.079, C22 1.384
N21: O5 1.220, O7 1.220, C19 1.493
C22: N8 1.470, C20 1.384, C23 1.387
C23: C11 1.386, H12 1.077, C22 1.387

Double bonds: O7=N21, N8=O15, N9=O17
Aromatic bonds: C6:C10, C6:C11, C10:C20, C11:C23, C20:C22, C22:C23

SMILES: O=N[C@@H](Cc1ccc([N+](=O)[O-])cc1)[N+](=O)[O-]

Atoms in the order of the SMILES: O17, N9, C19, C3, C6, C11, C23, C22, N8, O15, O2, C20, C10, N21, O7, O5

atom x y z
C1 -1.569 0.752 -1.700
H2 2.152 -0.041 1.486
H3 1.373 2.230 -2.525
H4 1.574 -1.402 2.447
H5 2.215 0.483 -0.954
C6 0.799 -1.332 0.458
H7 -2.618 0.840 -1.932
H8 -0.021 1.104 1.698
C9 1.158 0.574 -1.156
N10 -1.156 2.637 -3.220
C11 0.267 -0.310 -0.541
H12 -0.768 -1.986 1.449
H13 -1.782 -0.907 -0.362
C14 1.270 -0.628 1.739
C15 -0.972 -0.353 2.852
C16 -1.093 -0.215 -0.821
O17 -0.184 -2.315 0.756
C18 -0.661 1.615 -2.289
H19 -2.863 -1.400 3.541
N20 1.944 -1.981 -0.129
O21 -2.363 2.702 -3.402
H22 1.658 -2.458 -0.976
O23 -0.330 3.362 -3.757
H24 2.273 -2.695 0.511
C25 0.700 1.543 -2.036
H26 0.722 0.789 3.253
C27 -1.975 -0.917 3.211
C28 0.251 0.310 2.395

Bonds of each atom but hydrogen, with their lengths:
C1: H7 1.078, C16 1.391, C18 1.384
C6: C11 1.525, C14 1.536, O17 1.422, N20 1.441
C9: H5 1.080, C11 1.398, C25 1.387
N10: C18 1.468, O21 1.222, O23 1.223
C11: C6 1.525, C9 1.398, C16 1.392
C14: H2 1.089, H4 1.092, C6 1.536, C28 1.532
C15: C27 1.205, C28 1.464
C16: C1 1.391, C11 1.392, H13 1.079
O17: C6 1.422, H12 0.964
C18: C1 1.384, N10 1.468, C25 1.386
N20: C6 1.441, H22 1.013, H24 1.014
O21: N10 1.222
O23: N10 1.223
C25: H3 1.079, C9 1.387, C18 1.386
C27: C15 1.205, H19 1.063
C28: H8 1.091, C14 1.532, C15 1.464, H26 1.090

Double bond: N10=O23
Triple bond: C15#C27
Aromatic bonds: C1:C16, C1:C18, C9:C11, C9:C25, C11:C16, C18:C25

SMILES: C#CCC[C@@](N)(O)c1ccc([N+](=O)[O-])cc1

Atoms in the order of the SMILES: C27, C15, C28, C14, C6, N20, O17, C11, C16, C1, C18, N10, O23, O21, C25, C9

atom x y z
C1 -1.824 -0.854 0.034
H2 -1.291 0.984 0.813
H3 2.369 -0.697 -1.709
C4 1.944 0.296 -1.857
H5 -1.120 1.816 -1.291
H6 -1.826 -0.356 2.706
H7 -0.269 -2.216 3.253
H8 0.939 -1.012 0.276
C9 0.502 -0.022 0.148
H10 -0.115 0.068 2.789
H11 -1.142 -2.526 1.917
H12 0.020 2.041 -2.607
H13 1.122 0.680 0.714
C14 -0.847 -0.535 2.250
N15 -2.558 -1.536 -0.545
H16 0.476 2.504 -0.969
C17 -0.065 1.760 -1.558
H18 2.583 1.015 -1.340
C19 0.517 0.370 -1.326
C20 -0.884 -0.028 0.803
H21 1.978 0.525 -2.922
H22 -0.090 -0.355 -1.875
N23 -0.421 -1.926 2.297

Bonds of each atom but hydrogen, with their lengths:
C1: N15 1.157, C20 1.469
C4: H3 1.090, H18 1.092, C19 1.524, H21 1.090
C9: H8 1.090, H13 1.094, C19 1.525, C20 1.533
C14: H6 1.095, H10 1.091, C20 1.534, N23 1.456
N15: C1 1.157
C17: H5 1.090, H12 1.089, H16 1.092, C19 1.525
C19: C4 1.524, C9 1.525, C17 1.525, H22 1.093
C20: C1 1.469, H2 1.091, C9 1.533, C14 1.534
N23: H7 1.011, H11 1.012, C14 1.456

Triple bond: C1#N15

SMILES: CC(C)C[C@@H](C#N)CN

Atoms in the order of the SMILES: C17, C19, C4, C9, C20, C1, N15, C14, N23